# Enthalpies of isomers, computed (gas phase, 298.15 K)

## C11H16N4O4 (±0.013 eV)

isomer: relative enthalpy (eV)
CCOc1cc([N+](=O)[O-])nnc1[C@@H](O)[C@H]1CCCN1: 0.000
CCOc1cc([N+](=O)[O-])nnc1[C@@H](O)[C@@H]1CCCN1: 0.093

## C17H26ClNO4S (±0.015 eV)

NC(=O)[C@@H]1C[C@@H](OCC(=O)[C@H]2CCOCSC2)[C@@H]2CC[C@H](Cl)C[C@@H]21: 0.000
NC(=O)[C@@H]1C[C@@H](OCC(=O)[C@@H]2CCOCSC2)[C@H]2CC[C@H](Cl)C[C@@H]21: 0.005
NC(=O)[C@@H]1C[C@@H](OCC(=O)[C@H]2CCOCSC2)[C@@H]2CC[C@@H](Cl)C[C@@H]21: 0.084
NC(=O)[C@@H]1C[C@@H](OCC(=O)[C@@H]2CCOCSC2)[C@@H]2CC[C@@H](Cl)C[C@@H]21: 0.172

## C7H7NO2S (±0.02 eV)

CC(=O)c1sccc1C(N)=O: 0.000
CSc1cccnc1C(=O)O: 0.278
CC(=O)Oc1ccc(S)cn1: 0.403
CC(=O)Oc1ccnc(S)c1: 0.404
C=CN(C(=O)O)c1cccs1: 0.728
C=Cc1nc(OC(C)=O)cs1: 0.899
NC(=O)C(=S)Cc1ccco1: 1.194
CC#C[C@@H]1C(=O)NC(=O)[C@H]1S: 1.336
O=C(OC1CC1)c1cscn1: 1.526
O=CC/C(=N\O)c1cccs1: 2.501
C#CCc1cc([S@@](C)=O)on1: 4.781
C#C/C=C\S[C@@H](C=C)[N+](=O)[O-]: 6.272

## C8H12S (±0.008 eV)

C#CC[C@@H]1CC[C@H]1SC: 0.000
C#CC[C@@H]1CC[C@@H]1SC: 0.044

## C10H16N4O5 (±0.04 eV)

O=C(N[C@@H]1CCN1)N[C@@]1(C(=O)O)CNC[C@@H]1C(=O)O: 0.000
COC(=O)[C@@H](COC(=O)c1nnn[nH]1)[C@@H](O)C(C)C: 1.750

## C17H23N3O2 (±0.014 eV)

C[C@@H](c1ccn[nH]1)[C@H](/C=N/O)Oc1ccc(C(C)(C)C)cc1: 0.000
C[C@@H](c1ccn[nH]1)[C@H](/C=N\O)Oc1ccc(C(C)(C)C)cc1: 0.005
C[C@@H](c1ccn[nH]1)[C@@H](/C=N\O)Oc1ccc(C(C)(C)C)cc1: 0.010
C[C@@H](c1ccn[nH]1)[C@@H](/C=N/O)Oc1ccc(C(C)(C)C)cc1: 0.060

## C5H10O3S (±0.008 eV)

CC(=O)C[C@@H](O)[C@H](O)S: 0.000
CC(=O)C[C@@H](O)[C@@H](O)S: 0.002

## C8H14FN (±0.02 eV)

CC(C)(C)C[C@@H](C#N)CF: 0.000
CC(C)[C@@H](CC#N)CCF: 0.015
CN(C)C1=CCC[C@@H]1CF: 0.726
CC(C)(C)/N=C/C=C/CF: 0.839
C=C[C@@H](CN)C[C@H](F)C=C: 1.187
C=C[C@@H](CF)C[C@@H](N)C=C: 1.225
C=C[C@@H](N/C=C\F)C(C)C: 1.278
C/N=C(/CCF)C1CCC1: 1.325
CN(/C=C/C1CCC1)CF: 1.437
CN(C)/C(=C/CF)C1CC1: 1.843
CN(C)[C@@H]1C[C@@H]1/C=C/CF: 1.859
CN(C)/C=C(/CF)C1CC1: 1.894